## Electron affinities of radicals, computed (isolated molecules, 298.15 K, machine-learned potential, ±0.5 kcal/mol)

radical: anion, electron affinity (kcal/mol)
- CNC1NC[C](C#N)S1: CNC1NC[C-](C#N)S1, 40.4
- C[N]C1NCC(N)C1Cl: C[N-]C1NCC(N)C1Cl, 33.0
- CNC1[N]CC(N)C1Cl: CNC1[N-]CC(N)C1Cl, 29.2
- CNC1NCC([NH])C1Cl: CNC1NCC([NH-])C1Cl, 34.0